Computed isomers of C10H16F3NO2 (isolated molecules, 298.15 K, ±0.7 kcal/mol)

isomer                                        relative enthalpy (kcal/mol)
CC(=O)NCO[C@H]1CC[C@H](C(F)(F)F)CC1           0.0
COC(=O)[C@@H]([C@@H](C)[C@@H]1CCCN1)C(F)(F)F  15.1